## Reaction thermochemistry, computed (gas phase, 298.15 K, from a machine-learned potential, ±3 kJ/mol)

| reaction | ΔH (kJ/mol) | ΔG (kJ/mol) |
| --- | --- | --- |
| C=CC1CCN(Cl)C(=O)C1 + chlorine, ClCl -> C=CC1CCN(Cl)C(=O)C1Cl + hydrogen chloride, Cl | -108 | -108 |
| C=CC1CCN(Cl)C(=O)C1 + hydrogen bromide, Br -> O=C1CC(CCBr)CCN1Cl | -70 | -26 |